Bond dissociation enthalpy by substituent, computed (isolated molecules, 298.15 K, ±1.8 kJ/mol):

substituent      molecule          product                   bond dissociation enthalpy (kJ/mol)
methoxy          COc1ccncc1        COc1c[c]ncc1 + [H]        448
aminomethyl      NCc1ccncc1        NCc1c[c]ncc1 + [H]        448
amino            Nc1ccncc1         Nc1c[c]ncc1 + [H]         449
hydroxymethyl    OCc1ccncc1        OCc1c[c]ncc1 + [H]        449
chloro           Clc1ccncc1        Clc1c[c]ncc1 + [H]        450
formyl           O=Cc1ccncc1       O=Cc1c[c]ncc1 + [H]       450
fluoro           Fc1ccncc1         Fc1c[c]ncc1 + [H]         451
trifluoromethyl  FC(F)(F)c1ccncc1  FC(F)(F)c1c[c]ncc1 + [H]  452